**Molecules in contact (calculated, gas phase, best geometry found, against the relaxed molecules far apart, machine-learned potential, ±0.004 eV)**

| pair | binding energy (eV) |
| --- | --- |
| O=CC(F)F with c1ccsc1 (thiophene) | 0.176 |